**Proton affinities, calculated (isolated molecules, 298.15 K, ±0.5 kcal/mol)**

CS(=O)(=O)c1cccc2ccc(C=O)cc12:

ion formed	atom	proton affinity (kcal/mol)
CS(=O)(=O)c1cccc2ccc(C=[OH+])cc12	O	201.3
CS(=O)(=[OH+])c1cccc2ccc(C=O)cc12	O	197.3

C#CC(CC(C)=O)C(=O)NCCl:

ion formed	atom	proton affinity (kcal/mol)
C#CC(CC(C)=O)C(=[OH+])NCCl	O	218.6

COc1ccc(C=CN(C)CNC(C)=O)cc1:

ion formed	atom	proton affinity (kcal/mol)
COc1ccc(C=C[NH+](C)CNC(C)=O)cc1	N	230.0
COc1ccc(C=CN(C)CNC(C)=[OH+])cc1	O	221.8
C[OH+]c1ccc(C=CN(C)CNC(C)=O)cc1	O	197.9

OCSSCc1ccc(F)cc1:

ion formed	atom	proton affinity (kcal/mol)
OCS[SH+]Cc1ccc(F)cc1	S	194.8
[OH2+]CSSCc1ccc(F)cc1	O	194.4
OC[SH+]SCc1ccc(F)cc1	S	193.9

CC(=O)c1cccc(C(=O)CBr)c1:

ion formed	atom	proton affinity (kcal/mol)
CC(=O)c1cccc(C(=[OH+])CBr)c1	O	202.6
CC(=[OH+])c1cccc(C(=O)CBr)c1	O	202.0

CC(=O)CCC=S:

ion formed	atom	proton affinity (kcal/mol)
CC(=[OH+])CCC=S	O	206.2

CCC(=O)C=C(O)C(N)=O:

ion formed	atom	proton affinity (kcal/mol)
CCC(=O)C=C(O)C(N)=[OH+]	O	212.5
CCC(=[OH+])C=C(O)C(N)=O	O	210.6

O=C(O)C(CCC1CC1)CC(F)(F)F:

ion formed	atom	proton affinity (kcal/mol)
OC(=[OH+])C(CCC1CC1)CC(F)(F)F	O	195.1

CC(=O)CC(C)(C)S:

ion formed	atom	proton affinity (kcal/mol)
CC(=[OH+])CC(C)(C)S	O	206.3

C=CCC(=O)N(C)CC(C)C:

ion formed	atom	proton affinity (kcal/mol)
C=CCC(=[OH+])N(C)CC(C)C	O	225.2

O=C=CC=Cc1cccs1:

ion formed	atom	proton affinity (kcal/mol)
[OH+]=C=CC=Cc1cccs1	O	166.4

CSc1ccc(N)c(NC(C)=O)c1:

ion formed	atom	proton affinity (kcal/mol)
CSc1ccc([NH3+])c(NC(C)=O)c1	N	226.5
CSc1ccc(N)c(NC(C)=[OH+])c1	O	217.1
C[SH+]c1ccc(N)c(NC(C)=O)c1	S	208.8